## Enthalpies of isomers of C10H18O2, computed (gas phase, 298.15 K, machine-learned potential, ±0.9 kJ/mol)

{"isomer": "C=C[C@H](CO)C[C@@H](C=C)COC", "delta_h_relative_to_the_lowest_isomer_listed_kj_per_mol": 1}
{"isomer": "C=C[C@@H](CO)C[C@@H](C=C)COC", "delta_h_relative_to_the_lowest_isomer_listed_kj_per_mol": 0}